Calculated enthalpies of isomers (isolated molecules, 298.15 K)

C10H9N3S (±0.6 kcal/mol)

isomer: relative enthalpy (kcal/mol)
c1cc2cnc3c(c2nn1)CCSC3: 1.6
c1nnc2c3c(ccc2n1)CCSC3: 0.0

C9H10O2S (±0.2 kcal/mol)

CS[C@@H](C=O)/C=C\c1ccco1: 0.4
CS[C@@H](C=O)/C=C/c1ccco1: 0.0

C16H27N3O3 (±0.9 kcal/mol)

CN[C@@H]1CC[C@@H](C(=O)N[C@@H]2[C@H](C)[C@@H]3CCC[C@H]32)[C@@]2(NO)O[C@@H]12: 65.1
CO[C@@H]1C[C@@H](/C=N\O)CC[C@H]([C@@H](O)c2[nH]ncc2C(C)C)C1: 38.6
c1noc([C@@H](CC[C@H]2CCCCN2)O[C@H]2CCCCOC2)n1: 28.5
COC(=O)[C@@]12CNCC[C@@H]1CO[C@H](/N=N/C1CCCCC1)C2: 12.5
CC(=O)[C@@H]1N[C@@H](C)C[C@H]1/N=N/[C@H]1CCCC[C@@H](C(=O)O)CC1: 0.0

C13H15NO (±0.2 kcal/mol)

OCC/C=C/C=C\C=C/c1ccncc1: 4.0
OCC/C=C/C=C/C=C\c1ccncc1: 2.5
OCC/C=C/C=C\C=C\c1ccncc1: 1.5
OCC/C=C/C=C/C=C/c1ccncc1: 0.0

C6H9ClO (±0.4 kcal/mol)

C#CC[C@@H](Cl)CCO: 28.6
C=CC[C@@H](Cl)CC=O: 5.9
C=C[C@@H](Cl)CC(C)=O: 0.0

C9H16O (±0.2 kcal/mol)

C=CO[C@@H](/C=C\C)C(C)C: 0.8
C=CO[C@@H](/C=C/C)C(C)C: 0.0